Electron affinities of radicals (calculated, gas phase, 298.15 K, machine-learned potential, ±0.6 kcal/mol)

| radical | anion | electron affinity (kcal/mol) |
| --- | --- | --- |
| CC(C)c1cccc(O[CH]S(C)(=O)=O)c1 | CC(C)c1cccc(O[CH-]S(C)(=O)=O)c1 | 50.0 |
| [CH2]S(=O)(=O)COc1cccc(C(C)C)c1 | [CH2-]S(=O)(=O)COc1cccc(C(C)C)c1 | 59.3 |
| [CH2]C(=O)Oc1nc2ccc(C(N)=O)cc2[nH]1 | [CH2-]C(=O)Oc1nc2ccc(C(N)=O)cc2[nH]1 | 69.1 |
| CC(=O)Oc1nc2ccc(C([NH])=O)cc2[nH]1 | CC(=O)Oc1nc2ccc(C([NH-])=O)cc2[nH]1 | 70.2 |
| CC(=O)OC1=Nc2ccc(C(N)=O)cc2[N]1 | CC(=O)Oc1nc2ccc(C(N)=O)cc2[n-]1 | 87.9 |
| O=[N+]([O-])c1ccc2c(c1)[N]C(Cl)=N2 | O=[N+]([O-])c1ccc2nc(Cl)[n-]c2c1 | 96.4 |